Conformers, computed (gas phase, atoms numbered as in the SMILES, hydrogens last, machine-learned potential, ±0.1 kcal/mol):

O=C[C@@H]1S[C@@](F)([N+](=O)[O-])O[C@]1(C(=O)OC(=O)O)C(=O)C(=O)O:

conformer: shape, relative energy (kcal/mol)
1: O1-C2-C3-S4 132°; S4-C5-N7-O8 95°; O10-C11-C12-O13 118°; C11-C12-O14-C15 164°; C12-O14-C15-O16 -17°; hydrogen bond O22-H···O19 2.10 Å, 0.00
2: O1-C2-C3-S4 133°; S4-C5-N7-O8 95°; O10-C11-C12-O13 -80°; C11-C12-O14-C15 -165°; C12-O14-C15-O16 16°; hydrogen bond O22-H···O19 2.12 Å, 1.76
3: O1-C2-C3-S4 137°; S4-C5-N7-O8 98°; O10-C11-C12-O13 117°; C11-C12-O14-C15 162°; C12-O14-C15-O16 -17°, 2.33
4: O1-C2-C3-S4 137°; S4-C5-N7-O8 97°; O10-C11-C12-O13 111°; C11-C12-O14-C15 -172°; C12-O14-C15-O16 39°, 2.76
5: O1-C2-C3-S4 124°; S4-C5-N7-O8 153°; O10-C11-C12-O13 146°; C11-C12-O14-C15 95°; C12-O14-C15-O16 3°, 4.29

O=C[C@@H]1S[C@](F)([N+](=O)[O-])O[C@]1(C(=O)OC(=O)O)C(=O)C(=O)O:

1: O1-C2-C3-S4 151°; S4-C5-N7-O8 118°; O10-C11-C12-O13 110°; C11-C12-O14-C15 160°; C12-O14-C15-O16 -33°; hydrogen bond O22-H···O19 2.13 Å, 0.00
2: O1-C2-C3-S4 152°; S4-C5-N7-O8 -63°; O10-C11-C12-O13 102°; C11-C12-O14-C15 -171°; C12-O14-C15-O16 16°; hydrogen bond O22-H···O19 2.13 Å, 0.81
3: O1-C2-C3-S4 150°; S4-C5-N7-O8 -61°; O10-C11-C12-O13 108°; C11-C12-O14-C15 -171°; C12-O14-C15-O16 29°; hydrogen bond O22-H···O19 2.14 Å, 2.63
4: O1-C2-C3-S4 140°; S4-C5-N7-O8 -60°; O10-C11-C12-O13 134°; C11-C12-O14-C15 -91°; C12-O14-C15-O16 5°; hydrogen bond O22-H···O19 2.12 Å, 2.79